## Computed conformers of F[C@@H](c1ccccc1)c1cccs1 (isolated molecules, atoms numbered as in the SMILES, hydrogens last, ±0.1 kcal/mol)

conformer	shape	energy above the lowest (kcal/mol)
1	F1-C2-C3-C4 -164°; F1-C2-C9-C10 96°	0.00
2	F1-C2-C3-C4 -159°; F1-C2-C9-C10 -109°	0.01
3	F1-C2-C3-C4 24°; F1-C2-C9-C10 -38°	1.55